## Reaction energies (computed, gas phase, 298.15 K, ±0.6 kcal/mol)

reaction                                   reaction enthalpy (kcal/mol)  ΔG (kcal/mol)
C=CCC=NCC1CCC1 + [H][H] → C=CCCNCC1CCC1    -19.5                         -10.5
C=CCC=NCC1CCC1 + C → C=CC + CC=NCC1CCC1    1.8                           -0.3
C=CCC=NCCC(=O)O + O → O=C(O)CCN=CCCCO      -11.2                         1.0
C=CCC=NCCC(=O)O + Cl → O=C(O)CCN=CCCCCl    -15.0                         -4.0
C=CCC=NCN + Cl → NCN=CCCCCl                -15.0                         -4.1
C=CCC=NCN + ClCl → C=CC(Cl)C=NCN + Cl      -28.4                         -27.7
C=CCC=NCNC(C)=O + O → CC(=O)NCN=CCCCO      -10.8                         2.0
C=CCC=NCNC(C)=O + Br → CC(=O)NCN=CCC(C)Br  -19.5                         -8.2
C=CCC=NCO + BrBr → OCN=CCC(Br)CBr          -29.6                         -17.9
C=CCC=NCO → C=CCC=NC=O + [H][H]            13.0                          4.3
C=CCCN=C + Br → C=NCCC(C)Br                -21.0                         -9.8
C=CCCN=C + BrBr → C=NCCC(Br)CBr            -30.8                         -19.1